**Computed enthalpies of isomers (gas phase, 298.15 K)**

C10H14N4O (±0.011 eV)

isomer	ΔH relative to the lowest isomer listed (eV)
O=C(c1cnn[nH]1)[C@@H]1CN[C@H]2CCC[C@H]21	0.000
O=C(c1cnn[nH]1)[C@@H]1CN[C@@H]2CCC[C@@H]21	0.027
O=C(c1cnn[nH]1)[C@@H]1CN[C@@H]2CCC[C@H]21	0.400
O=C(c1cnn[nH]1)[C@@H]1CN[C@H]2CCC[C@@H]21	0.456

C7H9NO2 (±0.02 eV)

isomer	ΔH relative to the lowest isomer listed (eV)
N#C[C@@H]1CC[C@@H](CO)C1=O	0.000
CC#CC(=O)CNC(C)=O	0.814
COCC(=C=O)CCC#N	1.251
CC(=O)/N=C/C=C/[C@@H]1CO1	1.586
C=CC1=CCC[C@@H]1[N+](=O)[O-]	2.950

C13H24N4OS (±0.013 eV)

isomer	ΔH relative to the lowest isomer listed (eV)
CC(C)C[C@@H](c1nnns1)N1COC[C@H]1C(C)(C)C	0.000
CC(C)C[C@@H](c1nnns1)N1COC[C@@H]1C(C)(C)C	0.062

C8H12O (±0.018 eV)

isomer	ΔH relative to the lowest isomer listed (eV)
C=C/C=C/CCC(C)=O	0.000
C#C[C@H]1CC[C@H](O)CC1	0.523
COC=C=CC1CCC1	2.036

C7H9NO3S (±0.01 eV)

isomer	ΔH relative to the lowest isomer listed (eV)
CS(=O)(=O)C/C=C/C(=O)CC#N	0.000
CS(=O)(=O)C/C=C\C(=O)CC#N	0.048

C3H4BFO2 (±0.014 eV)

isomer	ΔH relative to the lowest isomer listed (eV)
OB(O)C=C=CF	0.000
OB(O)C1=C[C@@H]1F	0.370

C15H23N3O3S (±0.014 eV)

isomer	ΔH relative to the lowest isomer listed (eV)
C[C@@H](Oc1cnncc1CCO)C(=O)N[C@H]1CCCSCC1	0.000
C[C@@H](Oc1cnncc1CCO)C(=O)N[C@@H]1CCCSCC1	0.016

C9H12S (±0.009 eV)

isomer	ΔH relative to the lowest isomer listed (eV)
C#CC/C(=C\SC)C1CC1	0.000
C#CC/C(=C/SC)C1CC1	0.026